Snake of single atoms of S and Zn, Zn6S6, computed

Start (Å):
S (-0.03, 0.10, -0.02); Zn (1.28, 1.95, -0.03); S (3.10, 3.18, 0.00); Zn (4.90, 1.67, -0.01); S (6.10, -0.34, -0.04); Zn (7.60, -2.35, 0.04); S (9.38, -3.16, 0.05); Zn (11.13, -1.32, 0.00); S (12.36, 0.65, 0.00); Zn (13.75, 2.53, -0.09); S (15.79, 2.90, -0.01); Zn (17.28, 1.11, -0.00)

Relaxed: Zn6S6
Energy released: 5.5 eV, ±2%

Relaxed positions (Å):
S 1.52 0.47 0.21
Zn 3.42 1.23 -0.40
S 5.30 2.05 -0.99
Zn 6.21 0.20 -1.55
S 7.17 -1.60 -2.17
Zn 8.43 -1.77 -0.45
S 9.71 -2.04 1.24
Zn 10.02 0.04 1.58
S 10.30 2.12 1.99
Zn 11.98 2.37 0.69
S 13.64 2.69 -0.62
Zn 14.93 1.20 0.38

Spider of single atoms of C, C39

Start (Å):
C 1.86 0.02 -0.13
C 1.06 1.46 -0.04
C -0.38 1.57 -0.07
C -1.49 0.56 -0.01
C -1.46 -0.78 0.01
C -0.32 -1.58 0.10
C 1.10 -1.39 -0.02
C 3.09 1.32 0.75
C 4.40 1.86 1.34
C 5.41 2.23 0.06
C 6.46 2.81 -1.14
C 1.26 3.14 0.83
C 1.80 4.52 1.27
C 2.21 5.39 0.10
C 2.54 6.44 -1.01
C -1.30 3.03 0.83
C -1.92 4.38 1.29
C -2.25 5.39 0.13
C -2.74 6.42 -1.23
C -3.10 1.26 0.86
C -4.32 1.72 1.23
C -5.44 2.23 0.09
C -6.45 2.63 -1.15
C -3.08 -1.34 0.86
C -4.36 -1.90 1.34
C -5.50 -2.37 0.15
C -6.48 -2.75 -1.08
C -1.36 -3.03 0.86
C -1.77 -4.53 1.36
C -2.24 -5.37 0.07
C -2.56 -6.40 -1.11
C 1.38 -3.14 0.88
C 1.76 -4.24 1.34
C 2.28 -5.44 0.04
C 2.67 -6.45 -1.14
C 3.07 -1.21 0.76
C 4.33 -1.87 1.36
C 5.45 -2.17 0.17
C 6.43 -2.60 -1.20

Relaxed: C39
Energy released: 1912 kcal/mol, ±2%

Relaxed positions (Å):
C 1.34 -0.23 0.37
C 0.76 1.04 0.32
C -0.55 1.57 0.21
C -1.68 0.78 0.11
C -1.58 -0.69 0.11
C -0.49 -1.71 0.20
C 0.85 -1.56 0.32
C 3.04 1.31 0.50
C 4.25 1.87 0.58
C 5.39 2.41 0.66
C 6.56 2.97 0.73
C 1.75 1.99 0.40
C 1.13 3.30 0.34
C 1.73 4.50 0.37
C 2.35 5.62 0.40
C -0.34 3.02 0.22
C -1.25 3.98 0.14
C -2.08 4.94 0.06
C -2.94 5.91 -0.01
C -2.98 1.33 -0.01
C -4.17 1.57 -0.12
C -5.50 1.20 -0.24
C -6.90 0.96 -0.38
C -2.54 -1.69 0.02
C -3.93 -1.62 -0.11
C -5.07 -1.17 -0.21
C -5.93 -0.09 -0.29
C -1.52 -2.77 0.10
C -1.50 -4.08 0.08
C -1.45 -5.36 0.07
C -1.40 -6.66 0.05
C 2.07 -2.38 0.40
C 2.14 -3.70 0.39
C 2.18 -4.97 0.38
C 2.01 -6.26 0.35
C 2.70 -0.13 0.47
C 3.26 -1.46 0.50
C 4.55 -1.82 0.59
C 5.80 -2.11 0.67

Spring of single atoms of Al and O, Al12O13

Start (Å):
Al 3.18 -0.08 -0.00
O 2.58 1.80 0.35
Al 0.78 2.83 0.83
O -1.16 2.90 1.21
Al -2.54 1.72 1.56
Al -3.02 -0.13 2.05
O -2.42 -1.99 2.52
O -0.63 -3.02 2.94
O 1.25 -2.79 3.36
O 2.76 -1.42 3.78
Al 3.03 0.57 4.03
Al 2.09 2.24 4.54
O 0.34 2.99 4.96
Al -1.59 2.64 5.37
O -2.78 1.10 5.83
O -2.98 -0.68 6.22
Al -1.85 -2.48 6.58
O -0.08 -3.12 6.96
Al 1.86 -2.51 7.44
Al 2.93 -0.85 7.91
O 2.86 1.04 8.25
O 1.50 2.50 8.71
Al -0.17 3.06 9.13
O -1.97 2.19 9.46
Al -2.94 0.74 10.03

Relaxed: Al7O6 and Al5O7
Energy released: 5410 kJ/mol, ±2%

Heated to 2200 K, 1.5 ps at each temperature: Al12O13